Molecules relaxed and distorted, calculated positions (Å). Atoms in the order of the SMILES, hydrogens last

**C[S@@](=O)C1=C[C@@H]1CCl**

12.7 kcal/mol higher:
{"atoms": ["C", "S", "O", "C", "C", "C", "C", "Cl", "H", "H", "H", "H", "H", "H", "H"],
 "positions": [[-1.939, 0.908, 0.544], [-1.297, -0.374, 1.627], [-1.969, -1.633, 1.242], [0.304, -0.408, 0.898], [1.589, -0.293, 1.029], [1.114, -0.835, -0.288], [1.083, -0.08, -1.658], [1.088, 1.713, -1.317], [-2.974, 1.065, 0.838], [-1.356, 1.817, 0.673], [-1.884, 0.552, -0.483], [2.441, -0.009, 1.619], [1.22, -1.903, -0.473], [0.359, -0.314, -2.239], [2.121, -0.235, -2.091]]}

Relaxed:
{"atoms": ["C", "S", "O", "C", "C", "C", "C", "Cl", "H", "H", "H", "H", "H", "H", "H"],
 "positions": [[-1.939, 0.908, 0.544], [-1.297, -0.374, 1.627], [-1.969, -1.633, 1.242], [0.304, -0.408, 0.898], [1.589, -0.293, 1.029], [1.114, -0.835, -0.288], [1.181, -0.048, -1.578], [1.088, 1.713, -1.317], [-2.974, 1.065, 0.838], [-1.356, 1.817, 0.673], [-1.884, 0.552, -0.483], [2.441, -0.009, 1.619], [1.22, -1.903, -0.473], [0.359, -0.314, -2.239], [2.121, -0.235, -2.091]]}

**N#CC[C@@H](O)[C@H](O)CCF**

Relaxed:
{"atoms": ["N", "C", "C", "C", "O", "C", "O", "C", "C", "F", "H", "H", "H", "H", "H", "H", "H", "H", "H", "H"],
 "positions": [[-1.99, -2.982, 0.884], [-1.888, -1.88, 1.217], [-1.731, -0.471, 1.572], [-1.192, 0.351, 0.393], [-1.203, 1.719, 0.732], [0.212, -0.092, -0.001], [1.023, 0.237, 1.122], [0.69, 0.595, -1.27], [1.989, 0.033, -1.789], [3.001, 0.204, -0.833], [-1.044, -0.389, 2.415], [-2.695, -0.066, 1.872], [-1.86, 0.231, -0.46], [-0.418, 1.864, 1.274], [0.206, -1.177, -0.157], [1.944, 0.199, 0.847], [0.783, 1.667, -1.095], [-0.06, 0.455, -2.054], [2.319, 0.54, -2.693], [1.917, -1.039, -1.976]]}

17.5 kcal/mol higher:
{"atoms": ["N", "C", "C", "C", "O", "C", "O", "C", "C", "F", "H", "H", "H", "H", "H", "H", "H", "H", "H", "H"],
 "positions": [[-1.99, -2.982, 0.884], [-1.888, -1.88, 1.217], [-1.731, -0.471, 1.572], [-1.192, 0.351, 0.393], [-1.203, 1.719, 0.732], [0.212, -0.092, -0.001], [1.023, 0.237, 1.122], [0.69, 0.595, -1.27], [1.989, 0.033, -1.789], [3.203, 0.238, -0.642], [-1.044, -0.389, 2.415], [-2.695, -0.066, 1.872], [-1.86, 0.231, -0.46], [-0.418, 1.864, 1.274], [0.206, -1.177, -0.157], [1.944, 0.199, 0.847], [0.783, 1.667, -1.095], [-0.06, 0.455, -2.054], [2.319, 0.54, -2.693], [1.917, -1.039, -1.976]]}

**C/C=C/[C@@H](C=O)c1ccc(F)cc1**

55.5 kcal/mol higher:
{"atoms": ["C", "C", "C", "C", "C", "O", "C", "C", "C", "C", "F", "C", "C", "H", "H", "H", "H", "H", "H", "H", "H", "H", "H", "H"],
 "positions": [[-1.924, -1.278, -2.635], [-1.36, -0.836, -1.409], [-1.012, -1.515, -0.35], [-0.319, -0.989, 1.007], [0.651, -2.128, 1.392], [0.954, -3.084, 0.853], [0.317, 0.293, 0.902], [-0.204, 1.372, 1.375], [0.48, 2.608, 1.338], [1.562, 2.748, 0.597], [2.124, 3.993, 0.531], [2.035, 1.619, -0.02], [1.462, 0.383, 0.117], [-2.742, -0.709, -2.772], [-2.202, -2.395, -2.425], [-1.364, -1.237, -3.492], [-0.957, 0.208, -1.428], [-1.336, -2.621, -0.299], [-1.042, -0.997, 1.757], [1.198, -1.803, 2.284], [-1.201, 1.265, 2.066], [-0.027, 3.512, 1.828], [2.994, 1.823, -0.632], [1.924, -0.488, -0.389]]}

Relaxed:
{"atoms": ["C", "C", "C", "C", "C", "O", "C", "C", "C", "C", "F", "C", "C", "H", "H", "H", "H", "H", "H", "H", "H", "H", "H", "H"],
 "positions": [[-1.946, -1.295, -2.63], [-1.258, -0.797, -1.399], [-1.012, -1.549, -0.328], [-0.339, -1.076, 0.93], [0.684, -2.081, 1.432], [0.952, -3.121, 0.885], [0.318, 0.28, 0.83], [-0.227, 1.396, 1.46], [0.373, 2.647, 1.347], [1.527, 2.757, 0.597], [2.111, 3.961, 0.479], [2.102, 1.671, -0.038], [1.488, 0.431, 0.084], [-2.852, -0.722, -2.83], [-2.217, -2.344, -2.532], [-1.302, -1.188, -3.503], [-0.945, 0.242, -1.402], [-1.31, -2.591, -0.328], [-1.084, -1.022, 1.736], [1.191, -1.785, 2.368], [-1.135, 1.292, 2.04], [-0.043, 3.52, 1.827], [3.008, 1.802, -0.613], [1.917, -0.427, -0.417]]}

**C=C(C)CN(C=O)Cc1ccc(C#N)cc1**

Relaxed:
{"atoms": ["C", "C", "C", "C", "N", "C", "O", "C", "C", "C", "C", "C", "C", "N", "C", "C", "H", "H", "H", "H", "H", "H", "H", "H", "H", "H", "H", "H", "H", "H"],
 "positions": [[1.826, -0.317, -2.566], [2.079, 0.549, -1.583], [3.461, 0.842, -1.084], [0.956, 1.298, -0.915], [0.941, 1.099, 0.523], [0.986, 2.141, 1.389], [0.868, 2.053, 2.596], [0.717, -0.245, 1.031], [-0.723, -0.666, 0.889], [-1.1, -1.627, -0.045], [-2.433, -1.995, -0.185], [-3.399, -1.391, 0.619], [-4.776, -1.77, 0.485], [-5.888, -2.076, 0.376], [-3.03, -0.424, 1.559], [-1.699, -0.066, 1.69], [2.623, -0.841, -3.073], [0.812, -0.508, -2.895], [3.687, 1.905, -1.178], [3.552, 0.592, -0.026], [4.208, 0.278, -1.638], [-0.001, 0.991, -1.343], [1.071, 2.369, -1.088], [1.152, 3.102, 0.879], [1.008, -0.238, 2.079], [1.363, -0.932, 0.485], [-0.346, -2.093, -0.667], [-2.727, -2.742, -0.908], [-3.787, 0.031, 2.181], [-1.401, 0.679, 2.415]]}

12.1 kcal/mol higher:
{"atoms": ["C", "C", "C", "C", "N", "C", "O", "C", "C", "C", "C", "C", "C", "N", "C", "C", "H", "H", "H", "H", "H", "H", "H", "H", "H", "H", "H", "H", "H", "H"],
 "positions": [[1.826, -0.321, -2.529], [2.088, 0.546, -1.571], [3.483, 0.855, -1.063], [0.946, 1.3, -0.921], [0.937, 1.075, 0.539], [0.974, 2.131, 1.385], [0.879, 2.034, 2.637], [0.735, -0.233, 1.026], [-0.685, -0.654, 0.873], [-1.098, -1.677, -0.013], [-2.437, -2.036, -0.168], [-3.418, -1.382, 0.59], [-4.744, -1.795, 0.518], [-5.882, -2.096, 0.384], [-3.04, -0.407, 1.56], [-1.666, -0.058, 1.709], [2.591, -0.834, -3.066], [0.837, -0.506, -2.897], [3.702, 1.946, -1.191], [3.554, 0.589, -0.045], [4.211, 0.252, -1.628], [0.0, 0.987, -1.312], [1.071, 2.37, -1.106], [1.154, 3.103, 0.879], [1.03, -0.226, 2.1], [1.351, -0.969, 0.497], [-0.323, -2.108, -0.658], [-2.72, -2.731, -0.875], [-3.797, 0.041, 2.15], [-1.384, 0.664, 2.407]]}